Computed proton affinities (isolated molecules, 298.15 K, from a machine-learned potential, ±2 kJ/mol):

**C=C(C=CC(=O)OC)CN**

ion formed: atom, proton affinity (kJ/mol)
C=C(C=CC(=O)OC)C[NH3+]: N, 955
C=C(C=CC(=[OH+])OC)CN: O, 873

**COC(=O)C1CCCC(N(C)C)O1**

COC(=O)C1CCCC([NH+](C)C)O1: N, 996
C[OH+]C(=O)C1CCCC(N(C)C)O1: O, 804

**N=C(N)Cc1ccncc1**

NC(=[NH2+])Cc1ccncc1: N, 974
N=C(N)Cc1cc[nH+]cc1: N, 961